Computed geometry and vibrations (gas phase, Å, at the energy minimum)

**CNc1ccccc1C(=O)O, C8H9NO2**

20
CNc1ccccc1C(=O)O C8H9NO2
C -2.002 -1.147 -1.675
N -1.085 -0.121 -1.257
C -0.283 -0.237 -0.171
C -0.325 -1.397 0.631
C 0.486 -1.525 1.741
C 1.376 -0.514 2.107
C 1.435 0.628 1.334
C 0.624 0.790 0.203
C 0.717 2.019 -0.587
O 0.060 2.282 -1.578
O 1.629 2.899 -0.124
H -2.520 -0.802 -2.565
H -2.749 -1.363 -0.908
H -1.485 -2.078 -1.920
H -1.003 0.734 -1.782
H -1.004 -2.195 0.373
H 0.424 -2.428 2.332
H 2.007 -0.622 2.976
H 2.114 1.426 1.594
H 1.584 3.652 -0.725

Harmonic vibrations (cm^-1): 72, 78, 124, 202, 219, 256, 271, 393, 400, 430, 536, 549, 558, 588, 594, 647, 720, 760, 764, 811, 841, 860, 975, 995, 1064, 1077, 1111, 1150, 1161, 1178, 1203, 1213, 1287, 1335, 1364, 1406, 1466, 1477, 1499, 1503, 1532, 1570, 1636, 1659, 1751, 3013, 3065, 3144, 3185, 3208, 3216, 3225, 3587, 3780
Zero-point energy: 423 kJ/mol
Entropy at 298.15 K (vibrations below 60 cm^-1 counted as 60): 407.6 J/(mol K)
Rotational constants (GHz): 1.388, 1.153, 0.632

**CNc1ccccc1[C@@H](CO)OC, C10H15NO2**

28
CNc1ccccc1[C@@H](CO)OC C10H15NO2
C -1.430 -2.362 1.200
N -0.863 -1.283 0.416
C 0.243 -0.587 0.926
C 0.950 -1.051 2.036
C 2.080 -0.379 2.494
C 2.513 0.775 1.862
C 1.803 1.244 0.760
C 0.686 0.580 0.270
C 0.029 1.111 -0.983
C 0.402 0.312 -2.239
O -0.259 -0.923 -2.371
O -1.373 1.185 -0.763
C -2.086 1.727 -1.857
H -2.328 -2.713 0.698
H -0.731 -3.194 1.258
H -1.691 -2.059 2.219
H -1.555 -0.632 0.069
H 0.621 -1.940 2.551
H 2.610 -0.762 3.355
H 3.382 1.307 2.219
H 2.128 2.149 0.262
H 0.413 2.128 -1.147
H 1.491 0.191 -2.226
H 0.151 0.893 -3.128
H -0.333 -1.330 -1.495
H -1.664 2.692 -2.153
H -2.078 1.049 -2.712
H -3.108 1.874 -1.523

Harmonic vibrations (cm^-1): 67, 100, 109, 114, 141, 186, 219, 245, 274, 288, 293, 304, 349, 359, 451, 500, 519, 567, 572, 622, 702, 748, 762, 780, 810, 866, 883, 896, 951, 989, 997, 1052, 1069, 1089, 1122, 1132, 1153, 1156, 1179, 1186, 1192, 1218, 1234, 1256, 1282, 1317, 1327, 1345, 1393, 1398, 1462, 1473, 1477, 1485, 1500, 1504, 1507, 1515, 1530, 1532, 1556, 1637, 1658, 2975, 3004, 3007, 3009, 3074, 3084, 3090, 3137, 3141, 3169, 3187, 3207, 3215, 3527, 3647
Zero-point energy: 634 kJ/mol
Entropy at 298.15 K (vibrations below 60 cm^-1 counted as 60): 461.3 J/(mol K)
Rotational constants (GHz): 1.123, 0.645, 0.508